Conformers, calculated (gas phase, atoms numbered as in the SMILES, hydrogens last, from a machine-learned potential, ±0.1 kcal/mol)

N[C@H](O)CC(F)(F)F:

conformer: shape, energy above the lowest (kcal/mol)
1: H9-N1-C2-O3 56°; N1-C2-O3-H12 -179°; N1-C2-C4-C5 -168°; C2-C4-C5-F6 -179°, 0.00
2: H9-N1-C2-O3 -70°; N1-C2-O3-H12 -39°; N1-C2-C4-C5 -76°; C2-C4-C5-F6 -56°, 0.46
3: H9-N1-C2-O3 69°; N1-C2-O3-H12 -71°; N1-C2-C4-C5 62°; C2-C4-C5-F6 55°, 1.05
4: H9-N1-C2-O3 50°; N1-C2-O3-H12 69°; N1-C2-C4-C5 -172°; C2-C4-C5-F6 49°, 1.33
5: H9-N1-C2-O3 -165°; N1-C2-O3-H12 46°; N1-C2-C4-C5 -171°; C2-C4-C5-F6 53°, 1.90

CC(=O)NCNCC(=O)O:

1: C1-C2-N4-C5 -174°; C2-N4-C5-N6 96°; N4-C5-N6-C7 -53°; C5-N6-C7-C8 86°; N6-C7-C8-O9 7°, 0.00
2: C1-C2-N4-C5 176°; C2-N4-C5-N6 66°; N4-C5-N6-C7 56°; C5-N6-C7-C8 73°; N6-C7-C8-O9 -13°, 1.62
3: C1-C2-N4-C5 -176°; C2-N4-C5-N6 66°; N4-C5-N6-C7 176°; C5-N6-C7-C8 -88°; N6-C7-C8-O9 162°; hydrogen bond O10-H···N6 1.93 Å, 1.70
4: C1-C2-N4-C5 176°; C2-N4-C5-N6 -65°; N4-C5-N6-C7 -47°; C5-N6-C7-C8 -63°; N6-C7-C8-O9 75°, 1.88
5: C1-C2-N4-C5 176°; C2-N4-C5-N6 -97°; N4-C5-N6-C7 75°; C5-N6-C7-C8 157°; N6-C7-C8-O9 -18°, 2.18

CN(C)c1cnnc(CO)c1:

1: C1-N2-C4-C5 14°; N7-C8-C9-O10 -5°; C8-C9-O10-H21 5°; hydrogen bond O10-H···N7 1.97 Å, 0.00
2: C1-N2-C4-C5 -168°; N7-C8-C9-O10 -180°; C8-C9-O10-H21 -180°, 1.91

CCc1ccc(CC)s1:

1: C1-C2-C3-C4 114°; C5-C6-C7-C8 -113°, 0.00
2: C1-C2-C3-C4 103°; C5-C6-C7-C8 104°, 0.08

N#CCC(=O)CN:

1: C2-C3-C4-O5 -158°; C3-C4-C6-N7 175°; C4-C6-N7-H12 -54°, 0.00
2: C2-C3-C4-O5 -132°; C3-C4-C6-N7 26°; C4-C6-N7-H12 145°, 0.43
3: C2-C3-C4-O5 138°; C3-C4-C6-N7 -44°; C4-C6-N7-H12 148°, 0.52
4: C2-C3-C4-O5 158°; C3-C4-C6-N7 -172°; C4-C6-N7-H12 0°; hydrogen bond N7-H···O5 2.21 Å, 0.62
5: C2-C3-C4-O5 0°; C3-C4-C6-N7 -179°; C4-C6-N7-H12 -57°, 0.96

OB(O)[C@H]1NCN[C@@H]2CCO[C@H]21:

1: H13-O1-B2-O3 -177°; O1-B2-O3-H14 179°; O1-B2-C4-N5 -157°; B2 on C4 axial; C9 on C8 equatorial; O11 on C12 equatorial; hydrogen bond O1-H···O11 1.96 Å; hydrogen bond O3-H···N5 2.29 Å, 0.00
2: H13-O1-B2-O3 -1°; O1-B2-O3-H14 -176°; O1-B2-C4-N5 23°; B2 on C4 axial; C9 on C8 equatorial; O11 on C12 equatorial; hydrogen bond O3-H···O11 1.89 Å, 1.94
3: H13-O1-B2-O3 -169°; O1-B2-O3-H14 0°; O1-B2-C4-N5 -163°; hydrogen bond O1-H···O11 1.87 Å, 5.73
4: H13-O1-B2-O3 -178°; O1-B2-O3-H14 -175°; O1-B2-C4-N5 34°; hydrogen bond O3-H···O11 1.85 Å, 6.51
5: H13-O1-B2-O3 -6°; O1-B2-O3-H14 1°; O1-B2-C4-N5 141°, 11.40